## Conformers of O=C[C@H](Cc1ccc([N+](=O)[O-])cc1)[C@@H]1CO1 (calculated, gas phase, atoms numbered as in the SMILES, hydrogens last, machine-learned potential, ±0.1 kcal/mol)

conformer: shape | ΔE (kcal/mol)
- 1: O1-C2-C3-C4 -11°; C2-C3-C4-C5 -76°; C3-C4-C5-C6 -88°; C7-C8-N9-O10 -1°; C2-C3-C14-C15 -94° | 0.00
- 2: O1-C2-C3-C4 126°; C2-C3-C4-C5 -68°; C3-C4-C5-C6 90°; C7-C8-N9-O10 180°; C2-C3-C14-C15 -105° | 0.26
- 3: O1-C2-C3-C4 25°; C2-C3-C4-C5 71°; C3-C4-C5-C6 -95°; C7-C8-N9-O10 -1°; C2-C3-C14-C15 42° | 0.35
- 4: O1-C2-C3-C4 -16°; C2-C3-C4-C5 -75°; C3-C4-C5-C6 -93°; C7-C8-N9-O10 -1°; C2-C3-C14-C15 32° | 0.57
- 5: O1-C2-C3-C4 117°; C2-C3-C4-C5 65°; C3-C4-C5-C6 -103°; C7-C8-N9-O10 0°; C2-C3-C14-C15 -96° | 0.98